Bond lengths and angles, calculated (isolated molecules, atoms numbered as in the SMILES, hydrogens last)

NC(=O)[C@@H]1CO[C@@H](O)C1

bond: length (Å)
N1-C2: 1.361
C2=O3: 1.216
C2-C4: 1.518
C4-C5: 1.527
C5-O6: 1.432
O6-C7: 1.414
C7-O8: 1.404
C7-C9: 1.531
C9-C4: 1.545

angle: value (degrees)
N1-C2-O3: 122.6
N1-C2-C4: 115.2
O3-C2-C4: 122.1
C2-C4-C5: 112.7
C2-C4-C9: 111.7
C5-C4-C9: 101.8
C4-C5-O6: 104.0
C5-O6-C7: 105.9
O6-C7-O8: 111.3
O6-C7-C9: 106.4
O8-C7-C9: 107.6
C7-C9-C4: 104.4

NC(=O)[C@@H]1CO[C@H](O)C1

bond: length (Å)
N1-C2: 1.351
C2=O3: 1.223
C2-C4: 1.511
C4-C5: 1.556
C5-O6: 1.416
O6-C7: 1.417
C7-O8: 1.389
C7-C9: 1.527
C9-C4: 1.540

angle: value (degrees)
N1-C2-O3: 121.8
N1-C2-C4: 116.5
O3-C2-C4: 121.7
C2-C4-C5: 110.0
C2-C4-C9: 111.1
C5-C4-C9: 102.7
C4-C5-O6: 106.3
C5-O6-C7: 107.0
O6-C7-O8: 113.0
O6-C7-C9: 102.8
O8-C7-C9: 113.2
C7-C9-C4: 103.0

CCO[C@@H]1CS[C@@H](C)[C@](C)(C(F)F)C1

bond: length (Å)
C1-C2: 1.509
C2-O3: 1.415
O3-C4: 1.412
C4-C5: 1.526
C5-S6: 1.802
S6-C7: 1.822
C7-C8: 1.525
C7-C9: 1.546
C9-C10: 1.532
C9-C11: 1.528
C11-F12: 1.361
C11-F13: 1.368
C9-C14: 1.539
C14-C4: 1.522

angle: value (degrees)
C1-C2-O3: 107.8
C2-O3-C4: 114.6
O3-C4-C5: 113.5
O3-C4-C14: 107.5
C5-C4-C14: 111.7
C4-C5-S6: 112.7
C5-S6-C7: 98.4
S6-C7-C8: 110.9
S6-C7-C9: 111.8
C8-C7-C9: 114.2
C7-C9-C10: 110.3
C7-C9-C11: 108.4
C7-C9-C14: 112.1
C10-C9-C11: 107.7